Effects of one substituent, calculated (gas phase, 298.15 K, ±2 kJ/mol)

Bond dissociation enthalpy

{"substituent": "methylsulfonyl", "molecule": "CS(=O)(=O)[SiH2]OCS", "product": "CS(=O)(=O)[SiH2][O] + [CH2]S", "bond_dissociation_enthalpy_kj_per_mol": 367}
{"substituent": "H", "molecule": "[SiH3]OCS", "product": "[O][SiH3] + [CH2]S", "bond_dissociation_enthalpy_kj_per_mol": 371}
{"substituent": "isopropyl", "molecule": "CC(C)[SiH2]OCS", "product": "CC(C)[SiH2][O] + [CH2]S", "bond_dissociation_enthalpy_kj_per_mol": 371}
{"substituent": "hydroxy", "molecule": "O[SiH2]OCS", "product": "[O][SiH2]O + [CH2]S", "bond_dissociation_enthalpy_kj_per_mol": 381}
{"substituent": "carboxy", "molecule": "O=C(O)[SiH2]OCS", "product": "[O][SiH2]C(=O)O + [CH2]S", "bond_dissociation_enthalpy_kj_per_mol": 385}
{"substituent": "acetoxy", "molecule": "CC(=O)O[SiH2]OCS", "product": "CC(=O)O[SiH2][O] + [CH2]S", "bond_dissociation_enthalpy_kj_per_mol": 386}

Deprotonation enthalpy

{"substituent": "nitro", "molecule": "NC(Cc1ccccc1)C(=O)OC[N+](=O)[O-]", "product": "NC(Cc1ccccc1)C(=O)O[CH-][N+](=O)[O-]", "deprotonation_enthalpy_kj_per_mol": 1452}
{"substituent": "formyl", "molecule": "NC(Cc1ccccc1)C(=O)OCC=O", "product": "NC(Cc1ccccc1)C(=O)O[CH-]C=O", "deprotonation_enthalpy_kj_per_mol": 1463}
{"substituent": "methylsulfonyl", "molecule": "CS(=O)(=O)COC(=O)C(N)Cc1ccccc1", "product": "CS(=O)(=O)[CH-]OC(=O)C(N)Cc1ccccc1", "deprotonation_enthalpy_kj_per_mol": 1496}
{"substituent": "acetyl", "molecule": "CC(=O)COC(=O)C(N)Cc1ccccc1", "product": "CC(=O)[CH-]OC(=O)C(N)Cc1ccccc1", "deprotonation_enthalpy_kj_per_mol": 1497}
{"substituent": "carboxy", "molecule": "NC(Cc1ccccc1)C(=O)OCC(=O)O", "product": "NC(Cc1ccccc1)C(=O)O[CH-]C(=O)O", "deprotonation_enthalpy_kj_per_mol": 1500}
{"substituent": "cyano", "molecule": "N#CCOC(=O)C(N)Cc1ccccc1", "product": "N#C[CH-]OC(=O)C(N)Cc1ccccc1", "deprotonation_enthalpy_kj_per_mol": 1504}
{"substituent": "methoxycarbonyl", "molecule": "COC(=O)COC(=O)C(N)Cc1ccccc1", "product": "COC(=O)[CH-]OC(=O)C(N)Cc1ccccc1", "deprotonation_enthalpy_kj_per_mol": 1507}
{"substituent": "carbamoyl", "molecule": "NC(=O)COC(=O)C(N)Cc1ccccc1", "product": "NC(=O)[CH-]OC(=O)C(N)Cc1ccccc1", "deprotonation_enthalpy_kj_per_mol": 1526}

Loss of hydrogen from the alcohol

{"substituent": "dihydroxyboryl", "molecule": "CC#CC(O)CB(O)O", "product": "CC#CC(=O)CB(O)O + [H][H]", "reaction_enthalpy_kj_per_mol": 53}
{"substituent": "carboxymethyl", "molecule": "CC#CC(O)CCC(=O)O", "product": "CC#CC(=O)CCC(=O)O + [H][H]", "reaction_enthalpy_kj_per_mol": 58}
{"substituent": "H", "molecule": "CC#CC(C)O", "product": "CC#CC(C)=O + [H][H]", "reaction_enthalpy_kj_per_mol": 58}
{"substituent": "methoxy", "molecule": "CC#CC(O)COC", "product": "CC#CC(=O)COC + [H][H]", "reaction_enthalpy_kj_per_mol": 71}
{"substituent": "formyl", "molecule": "CC#CC(O)CC=O", "product": "CC#CC(=O)CC=O + [H][H]", "reaction_enthalpy_kj_per_mol": 71}
{"substituent": "acetyl", "molecule": "CC#CC(O)CC(C)=O", "product": "CC#CC(=O)CC(C)=O + [H][H]", "reaction_enthalpy_kj_per_mol": 72}
{"substituent": "carboxy", "molecule": "CC#CC(O)CC(=O)O", "product": "CC#CC(=O)CC(=O)O + [H][H]", "reaction_enthalpy_kj_per_mol": 73}